Reaction energies (calculated, gas phase, 298.15 K, from a machine-learned potential, ±2 kJ/mol)

reaction	type	ΔH (kJ/mol)	ΔG (kJ/mol)
C#CCCCN + hydrogen ([H][H]) = C=CCCCN	hydrogenation of the C#C bond to C=C	-164.7	-127.4
C#CCCCN + chlorine (ClCl) = C#CCCC(N)Cl + hydrogen chloride (Cl)	chlorination of a saturated carbon	-152.5	-148.9
C#CCCCN + methane (C) = acetylene (C#C) + CCCCN	exchange of groups with methane	32.7	32.0
C#CCCCN + methane (C) = propyne (C#CC) + CCCN	exchange of groups with methane	11.1	5.8
C#CCCCN + chlorine (ClCl) = C#CC(Cl)CCN + hydrogen chloride (Cl)	chlorination of a saturated carbon	-114.5	-112.4